**Computed conformers of C#C/C=C\[C@H]1C[C@H]1c1ccc(OC)cc1 (gas phase, atoms numbered as in the SMILES, hydrogens last, ±0.4 kJ/mol)**

| conformer | shape | energy above the lowest (kJ/mol) |
| --- | --- | --- |
| 1 | C3-C4-C5-C6 147°; C6-C7-C8-C9 -40°; C10-C11-O12-C13 -1° | 0.0 |
| 2 | C3-C4-C5-C6 146°; C6-C7-C8-C9 141°; C10-C11-O12-C13 1° | 0.3 |